Conformers (computed, isolated molecules, atoms numbered as in the SMILES, hydrogens last, ±0.4 kJ/mol)

O=C(O)/C=C\[C@H](O)S

conformer	shape	ΔE (kJ/mol)
1	O1-C2-O3-H9 0°; O1-C2-C4-C5 1°; C4-C5-C6-O7 37°; C5-C6-O7-H13 -55°; C5-C6-S8-H14 -164°; hydrogen bond O7-H···O1 1.77 Å	0.0
2	O1-C2-O3-H9 0°; O1-C2-C4-C5 -4°; C4-C5-C6-O7 -147°; C5-C6-O7-H13 -173°; C5-C6-S8-H14 59°	2.6
3	O1-C2-O3-H9 0°; O1-C2-C4-C5 -10°; C4-C5-C6-O7 -153°; C5-C6-O7-H13 -179°; C5-C6-S8-H14 -85°	3.3
4	O1-C2-O3-H9 0°; O1-C2-C4-C5 14°; C4-C5-C6-O7 -72°; C5-C6-O7-H13 75°; C5-C6-S8-H14 -174°; hydrogen bond O7-H···O1 2.02 Å	8.3
5	O1-C2-O3-H9 0°; O1-C2-C4-C5 179°; C4-C5-C6-O7 -147°; C5-C6-O7-H13 -171°; C5-C6-S8-H14 58°	9.8

O=C(O)/C=C/[C@H](O)c1ccc(C(F)(F)F)cc1

conformer	shape	ΔE (kJ/mol)
1	O1-C2-O3-H18 0°; O1-C2-C4-C5 -1°; C4-C5-C6-O7 2°; C5-C6-O7-H22 -175°; C5-C6-C8-C9 -112°	0.0
2	O1-C2-O3-H18 0°; O1-C2-C4-C5 179°; C4-C5-C6-O7 3°; C5-C6-O7-H22 -175°; C5-C6-C8-C9 -112°	1.6
3	O1-C2-O3-H18 0°; O1-C2-C4-C5 -180°; C4-C5-C6-O7 3°; C5-C6-O7-H22 -176°; C5-C6-C8-C9 68°	1.7
4	O1-C2-O3-H18 0°; O1-C2-C4-C5 1°; C4-C5-C6-O7 8°; C5-C6-O7-H22 60°; C5-C6-C8-C9 87°	3.6
5	O1-C2-O3-H18 0°; O1-C2-C4-C5 -180°; C4-C5-C6-O7 7°; C5-C6-O7-H22 60°; C5-C6-C8-C9 93°	4.9

O=C(O)/C=C\[C@H](O)c1ccc(C(F)(F)F)cc1

conformer	shape	ΔE (kJ/mol)
1	O1-C2-O3-H18 0°; O1-C2-C4-C5 15°; C4-C5-C6-O7 -72°; C5-C6-O7-H22 72°; C5-C6-C8-C9 -61°; hydrogen bond O7-H···O1 1.99 Å	0.0
2	O1-C2-O3-H18 0°; O1-C2-C4-C5 -8°; C4-C5-C6-O7 -145°; C5-C6-O7-H22 179°; C5-C6-C8-C9 78°	1.9
3	O1-C2-O3-H18 0°; O1-C2-C4-C5 -11°; C4-C5-C6-O7 -138°; C5-C6-O7-H22 68°; C5-C6-C8-C9 92°	3.6
4	O1-C2-O3-H18 0°; O1-C2-C4-C5 -11°; C4-C5-C6-O7 55°; C5-C6-O7-H22 -64°; C5-C6-C8-C9 150°; hydrogen bond O7-H···O1 1.84 Å	5.8
5	O1-C2-O3-H18 -1°; O1-C2-C4-C5 15°; C4-C5-C6-O7 26°; C5-C6-O7-H22 -55°; C5-C6-C8-C9 -121°; hydrogen bond O7-H···O1 1.81 Å	6.5

O=C(O)/C=C/[C@H](O)c1ccc(Cl)cc1

conformer	shape	ΔE (kJ/mol)
1	O1-C2-O3-H15 0°; O1-C2-C4-C5 0°; C4-C5-C6-O7 3°; C5-C6-O7-H19 -173°; C5-C6-C8-C9 -112°	0.0
2	O1-C2-O3-H15 0°; O1-C2-C4-C5 179°; C4-C5-C6-O7 3°; C5-C6-O7-H19 -173°; C5-C6-C8-C9 68°	1.6
3	O1-C2-O3-H15 0°; O1-C2-C4-C5 -2°; C4-C5-C6-O7 -123°; C5-C6-O7-H19 54°; C5-C6-C8-C9 -85°	3.8
4	O1-C2-O3-H15 0°; O1-C2-C4-C5 -2°; C4-C5-C6-O7 136°; C5-C6-O7-H19 178°; C5-C6-C8-C9 -102°	4.3
5	O1-C2-O3-H15 0°; O1-C2-C4-C5 1°; C4-C5-C6-O7 -129°; C5-C6-O7-H19 -172°; C5-C6-C8-C9 -103°	5.0

O=C(O)C[C@H](O)/C=C\C1CC1

conformer	shape	ΔE (kJ/mol)
1	O1-C2-O3-H12 1°; O1-C2-C4-C5 7°; C2-C4-C5-O6 -61°; C4-C5-O6-H16 63°; C4-C5-C7-C8 -83°; hydrogen bond O6-H···O1 2.11 Å	0.0
2	O1-C2-O3-H12 -1°; O1-C2-C4-C5 -18°; C2-C4-C5-O6 63°; C4-C5-O6-H16 -60°; C4-C5-C7-C8 -82°; hydrogen bond O6-H···O1 2.09 Å	3.4
3	O1-C2-O3-H12 -1°; O1-C2-C4-C5 -23°; C2-C4-C5-O6 64°; C4-C5-O6-H16 -58°; C4-C5-C7-C8 -78°; hydrogen bond O6-H···O1 2.07 Å	3.5
4	O1-C2-O3-H12 1°; O1-C2-C4-C5 8°; C2-C4-C5-O6 -60°; C4-C5-O6-H16 63°; C4-C5-C7-C8 -97°; hydrogen bond O6-H···O1 2.10 Å	7.6
5	O1-C2-O3-H12 -1°; O1-C2-C4-C5 -19°; C2-C4-C5-O6 62°; C4-C5-O6-H16 -59°; C4-C5-C7-C8 -98°; hydrogen bond O6-H···O1 2.09 Å	10.5